**Reaction enthalpies from bond strengths (calculated, gas phase, 298.15 K, bond dissociation enthalpies in kcal/mol, ±0.5 kcal/mol)**

N#CCC(O)CCN + F -> N#CCC(O)CCF + N; broken C-N in N#CCC(O)CCN 88.5, F-H in F 136.3; formed C-F in N#CCC(O)CCF 113.4, N-H in N 107.2; ΔH 224.8 - 220.6 = 4.2 kcal/mol

CC(C)(C#N)CCl + Br -> CC(C)(C#N)C(Cl)Br + [H][H]; broken C-H in CC(C)(C#N)CCl 98.9, Br-H in Br 87.2; formed C-Br in CC(C)(C#N)C(Cl)Br 64.2, H-H in [H][H] 104.1; ΔH 186.1 - 168.3 = 17.8 kcal/mol

N#CCCC(=O)C=CO + ClCl -> N#CCCCl + O=C(Cl)C=CO; broken C-C in N#CCCC(=O)C=CO 89.2, Cl-Cl in ClCl 57.8; formed C-Cl in N#CCCCl 84.0, C-Cl in O=C(Cl)C=CO 86.0; ΔH 147.0 - 170.0 = -23.0 kcal/mol

NC(=O)c1cc(N)on1 + Cl -> NC(=O)c1cc(Cl)on1 + N; broken C-N in NC(=O)c1cc(N)on1 113.7, Cl-H in Cl 103.0; formed C-Cl in NC(=O)c1cc(Cl)on1 99.8, N-H in N 107.2; ΔH 216.7 - 207.0 = 9.7 kcal/mol